Calculated effects of one substituent (gas phase, 298.15 K, from a machine-learned potential, ±3 kJ/mol)

Bond dissociation enthalpy

substituent	molecule	product	bond dissociation enthalpy (kJ/mol)
4-aminophenyl	Nc1ccc(CC(=O)CC(O)C=O)cc1	Nc1ccc([CH]C(=O)CC(O)C=O)cc1 + [H]	337.1
acetamido	CC(=O)NCC(=O)CC(O)C=O	CC(=O)N[CH]C(=O)CC(O)C=O + [H]	337.7
phenoxy	O=CC(O)CC(=O)COc1ccccc1	O=CC(O)CC(=O)[CH]Oc1ccccc1 + [H]	354.8
dimethylphosphino	CP(C)CC(=O)CC(O)C=O	CP(C)[CH]C(=O)CC(O)C=O + [H]	367.6
chloromethyl	O=CC(O)CC(=O)CCCl	O=CC(O)CC(=O)[CH]CCl + [H]	389.1
H	CC(=O)CC(O)C=O	[CH2]C(=O)CC(O)C=O + [H]	403.6
trimethylsilyl	C[Si](C)(C)CC(=O)CC(O)C=O	C[Si](C)(C)[CH]C(=O)CC(O)C=O + [H]	406.0

substituent	molecule	product	bond dissociation enthalpy (kJ/mol)
isopropyl	CC(C)N1CCC(C(=O)O)CC1	CC(C)N1C[CH]C(C(=O)O)CC1 + [H]	419.7
dimethylamino	CN(C)N1CCC(C(=O)O)CC1	CN(C)N1C[CH]C(C(=O)O)CC1 + [H]	422.7
aminomethyl	NCN1CCC(C(=O)O)CC1	NCN1C[CH]C(C(=O)O)CC1 + [H]	423.0
acetoxy	CC(=O)ON1CCC(C(=O)O)CC1	CC(=O)ON1C[CH]C(C(=O)O)CC1 + [H]	423.4
ethynyl	C#CN1CCC(C(=O)O)CC1	C#CN1C[CH]C(C(=O)O)CC1 + [H]	423.5
formyl	O=CN1CCC(C(=O)O)CC1	O=CN1C[CH]C(C(=O)O)CC1 + [H]	423.6
vinyl	C=CN1CCC(C(=O)O)CC1	C=CN1C[CH]C(C(=O)O)CC1 + [H]	424.1
phenyl	O=C(O)C1CCN(c2ccccc2)CC1	O=C(O)C1[CH]CN(c2ccccc2)CC1 + [H]	424.3

Deprotonation enthalpy

substituent	molecule	product	deprotonation enthalpy (kJ/mol)
hydroxy	NC(O)C(=O)OC[N+](=O)[O-]	[NH-]C(O)C(=O)OC[N+](=O)[O-]	1532.0
acetyl	CC(=O)C(N)C(=O)OC[N+](=O)[O-]	CC(=O)C([NH-])C(=O)OC[N+](=O)[O-]	1540.9
dimethylamino	CN(C)C(N)C(=O)OC[N+](=O)[O-]	CN(C)C([NH-])C(=O)OC[N+](=O)[O-]	1548.8
benzyl	NC(Cc1ccccc1)C(=O)OC[N+](=O)[O-]	[NH-]C(Cc1ccccc1)C(=O)OC[N+](=O)[O-]	1556.8
tert-butyl	CC(C)(C)C(N)C(=O)OC[N+](=O)[O-]	CC(C)(C)C([NH-])C(=O)OC[N+](=O)[O-]	1564.7
vinyl	C=CC(N)C(=O)OC[N+](=O)[O-]	C=CC([NH-])C(=O)OC[N+](=O)[O-]	1564.9
ethyl	CCC(N)C(=O)OC[N+](=O)[O-]	CCC([NH-])C(=O)OC[N+](=O)[O-]	1573.0
methyl	CC(N)C(=O)OC[N+](=O)[O-]	CC([NH-])C(=O)OC[N+](=O)[O-]	1575.0